Acidities, calculated (gas phase, 298.15 K, from a machine-learned potential, ±0.02 eV):

CC(=O)OCCCCC(F)(F)F

| ion formed | atom | deprotonation enthalpy (eV) |
| --- | --- | --- |
| [CH2-]C(=O)OCCCCC(F)(F)F | C | 15.803 |

CC(=O)OCCCCC=[N+]=[N-]

| ion formed | atom | deprotonation enthalpy (eV) |
| --- | --- | --- |
| [CH2-]C(=O)OCCCCC=[N+]=[N-] | C | 15.932 |

CC(=O)OCCCCCN

| ion formed | atom | deprotonation enthalpy (eV) |
| --- | --- | --- |
| [CH2-]C(=O)OCCCCCN | C | 15.789 |
| CC(=O)OCCCCC[NH-] | N | 16.882 |